# Conformers, calculated (isolated molecules, atoms numbered as in the SMILES, hydrogens last, ±0.4 kJ/mol)

## C=CCC/C=C\CC

conformer: shape | ΔE (kJ/mol)
1: C1-C2-C3-C4 121°; C2-C3-C4-C5 67°; C3-C4-C5-C6 -108°; C5-C6-C7-C8 -107° | 0.0
2: C1-C2-C3-C4 -117°; C2-C3-C4-C5 70°; C3-C4-C5-C6 -107°; C5-C6-C7-C8 117° | 0.0
3: C1-C2-C3-C4 118°; C2-C3-C4-C5 177°; C3-C4-C5-C6 110°; C5-C6-C7-C8 -115° | 0.5
4: C1-C2-C3-C4 118°; C2-C3-C4-C5 176°; C3-C4-C5-C6 106°; C5-C6-C7-C8 108° | 0.6
5: C1-C2-C3-C4 117°; C2-C3-C4-C5 -178°; C3-C4-C5-C6 -110°; C5-C6-C7-C8 116° | 0.9

## C=CCC/C=C/N

1: C1-C2-C3-C4 -117°; C2-C3-C4-C5 -177°; C3-C4-C5-C6 -115°; C5-C6-N7-H17 19° | 0.0
2: C1-C2-C3-C4 -117°; C2-C3-C4-C5 180°; C3-C4-C5-C6 115°; C5-C6-N7-H17 -146° | 0.3
3: C1-C2-C3-C4 119°; C2-C3-C4-C5 66°; C3-C4-C5-C6 -119°; C5-C6-N7-H17 -18° | 0.4
4: C1-C2-C3-C4 1°; C2-C3-C4-C5 178°; C3-C4-C5-C6 114°; C5-C6-N7-H17 -18° | 1.2
5: C1-C2-C3-C4 121°; C2-C3-C4-C5 -66°; C3-C4-C5-C6 120°; C5-C6-N7-H17 18° | 1.4